Calculated conformers (gas phase, atoms numbered as in the SMILES, hydrogens last, from a machine-learned potential, ±0.4 kJ/mol)

**O=S(=O)([C@@H]1CCCCCOC1)[C@@H]1CN[C@H]2CCCCCN[C@@H]2C1**

conformer  shape                                                                                                      energy above the lowest (kJ/mol)
1          O1-S2-C4-C5 -166°; O1-S2-C12-C13 177°; S2 on C12 equatorial; C16 on C15 equatorial; N21 on C22 equatorial  0.00
2          O1-S2-C4-C5 170°; O1-S2-C12-C13 72°; S2 on C12 equatorial; C16 on C15 equatorial; N21 on C22 equatorial    0.55
3          O1-S2-C4-C5 62°; O1-S2-C12-C13 -175°; S2 on C12 equatorial; C16 on C15 equatorial; N21 on C22 equatorial   1.91
4          O1-S2-C4-C5 -57°; O1-S2-C12-C13 59°; S2 on C12 equatorial; C16 on C15 equatorial; N21 on C22 equatorial    2.58
5          O1-S2-C4-C5 38°; O1-S2-C12-C13 72°; S2 on C12 equatorial; C16 on C15 equatorial; N21 on C22 equatorial     8.99

**O=S(=O)([C@@H]1CCCCCOC1)[C@@H]1CN[C@H]2CCCCCN[C@H]2C1**

conformer  shape                                                                                                                            energy above the lowest (kJ/mol)
1          O1-S2-C4-C5 178°; O1-S2-C12-C13 150°; S2 on C12 axial; C16 on C15 axial; N21 on C22 equatorial; hydrogen bond N14-H···O3 2.26 Å  0.00
2          O1-S2-C4-C5 -174°; O1-S2-C12-C13 173°; S2 on C12 equatorial; C16 on C15 equatorial; N21 on C22 axial                             6.37
3          O1-S2-C4-C5 167°; O1-S2-C12-C13 69°; S2 on C12 equatorial; C16 on C15 equatorial; N21 on C22 axial                               6.98
4          O1-S2-C4-C5 173°; O1-S2-C12-C13 -69°; S2 on C12 equatorial; C16 on C15 equatorial; N21 on C22 axial                              13.61
5          O1-S2-C4-C5 57°; O1-S2-C12-C13 179°; S2 on C12 axial; C16 on C15 axial; N21 on C22 equatorial                                    13.83

**O=S(=O)([C@@H]1CCCCSCC1)[C@@H]1CCCC[C@@H]2NCS[C@@H]2C1**

conformer  shape                                 energy above the lowest (kJ/mol)
1          O1-S2-C4-C5 57°; O1-S2-C12-C13 -177°  0.00
2          O1-S2-C4-C5 78°; O1-S2-C12-C13 -56°   1.06
3          O1-S2-C4-C5 -52°; O1-S2-C12-C13 -57°  4.00
4          O1-S2-C4-C5 62°; O1-S2-C12-C13 -55°   4.52
5          O1-S2-C4-C5 167°; O1-S2-C12-C13 -53°  4.61

**O=S(=O)([C@@H]1CCCCSCC1)[C@@H]1CCCC[C@H]2NCS[C@H]2C1**

conformer  shape                                 energy above the lowest (kJ/mol)
1          O1-S2-C4-C5 69°; O1-S2-C12-C13 161°   0.00
2          O1-S2-C4-C5 -60°; O1-S2-C12-C13 -62°  1.74
3          O1-S2-C4-C5 -34°; O1-S2-C12-C13 58°   4.49
4          O1-S2-C4-C5 -177°; O1-S2-C12-C13 68°  4.91
5          O1-S2-C4-C5 72°; O1-S2-C12-C13 -60°   5.76

**O=S(=O)([C@@H]1CCCCSCC1)[C@H]1CCCC[C@@H]2NCS[C@@H]2C1**

conformer  shape                                  energy above the lowest (kJ/mol)
1          O1-S2-C4-C5 -33°; O1-S2-C12-C13 -65°   0.00
2          O1-S2-C4-C5 -173°; O1-S2-C12-C13 -61°  0.99
3          O1-S2-C4-C5 69°; O1-S2-C12-C13 177°    1.10
4          O1-S2-C4-C5 65°; O1-S2-C12-C13 177°    10.94

**O=S(=O)([C@@H]1CCCN1)[C@@]12CCCC[C@@H]1CCC2**

conformer  shape                                                                                        energy above the lowest (kJ/mol)
1          O1-S2-C4-C5 -63°; O1-S2-C9-C10 -70°; S2 on C9 axial; C17 on C9 equatorial; C15 on C14 axial  0.00
2          O1-S2-C4-C5 21°; O1-S2-C9-C10 173°; hydrogen bond N8-H···O3 2.25 Å                           0.84
3          O1-S2-C4-C5 23°; O1-S2-C9-C10 55°; hydrogen bond N8-H···O3 2.26 Å                            1.69
4          O1-S2-C4-C5 -51°; O1-S2-C9-C10 -62°                                                          1.91
5          O1-S2-C4-C5 139°; O1-S2-C9-C10 -72°; hydrogen bond N8-H···O1 2.20 Å                          4.28